## Computed conformers (isolated molecules, atoms numbered as in the SMILES, hydrogens last, ±0.1 kcal/mol)

### CO[C@H](O)CN(C)C

conformer: shape | relative energy (kcal/mol)
1: C1-O2-C3-O4 -62°; O2-C3-O4-H13 -89°; O2-C3-C5-N6 81°; C3-C5-N6-C7 151°; hydrogen bond O4-H···N6 2.05 Å | 0.00
2: C1-O2-C3-O4 -66°; O2-C3-O4-H13 -130°; O2-C3-C5-N6 160°; C3-C5-N6-C7 72°; hydrogen bond O4-H···N6 2.07 Å | 1.66
3: C1-O2-C3-O4 -69°; O2-C3-O4-H13 -60°; O2-C3-C5-N6 -69°; C3-C5-N6-C7 85° | 3.60
4: C1-O2-C3-O4 -156°; O2-C3-O4-H13 -92°; O2-C3-C5-N6 78°; C3-C5-N6-C7 153°; hydrogen bond O4-H···N6 2.05 Å | 3.67
5: C1-O2-C3-O4 -64°; O2-C3-O4-H13 -64°; O2-C3-C5-N6 -158°; C3-C5-N6-C7 166° | 3.93

### C#Cc1cccc(NCCc2ccccc2)c1

1: C6-C7-N8-C9 157°; C7-N8-C9-C10 -64°; N8-C9-C10-C11 -58°; C9-C10-C11-C12 -84° | 0.00
2: C6-C7-N8-C9 -27°; C7-N8-C9-C10 -63°; N8-C9-C10-C11 -59°; C9-C10-C11-C12 -86° | 0.08
3: C6-C7-N8-C9 163°; C7-N8-C9-C10 -175°; N8-C9-C10-C11 59°; C9-C10-C11-C12 -110° | 0.57

### O=C(CO)C(=O)Cc1ccncc1

1: O1-C2-C3-O4 1°; C2-C3-O4-H16 -2°; O1-C2-C5-O6 -168°; C2-C5-C7-C8 79°; C5-C7-C8-C9 80°; hydrogen bond O4-H···O1 2.08 Å | 0.00
2: O1-C2-C3-O4 1°; C2-C3-O4-H16 -1°; O1-C2-C5-O6 -179°; C2-C5-C7-C8 -171°; C5-C7-C8-C9 -75°; hydrogen bond O4-H···O1 2.08 Å | 0.91
3: O1-C2-C3-O4 0°; C2-C3-O4-H16 1°; O1-C2-C5-O6 180°; C2-C5-C7-C8 -175°; C5-C7-C8-C9 -66°; hydrogen bond O4-H···O1 2.08 Å | 0.92

### COC(=O)C/C=C/C(=O)CCc1ccccc1

1: C1-O2-C3-O4 1°; O2-C3-C5-C6 -168°; C3-C5-C6-C7 132°; C6-C7-C8-O9 178°; C7-C8-C10-C11 -166° | 0.00
2: C1-O2-C3-O4 0°; O2-C3-C5-C6 171°; C3-C5-C6-C7 -128°; C6-C7-C8-O9 -178°; C7-C8-C10-C11 -178° | 0.05
3: C1-O2-C3-O4 0°; O2-C3-C5-C6 -38°; C3-C5-C6-C7 -120°; C6-C7-C8-O9 -179°; C7-C8-C10-C11 180° | 0.67
4: C1-O2-C3-O4 0°; O2-C3-C5-C6 -53°; C3-C5-C6-C7 -118°; C6-C7-C8-O9 -177°; C7-C8-C10-C11 167° | 0.69
5: C1-O2-C3-O4 0°; O2-C3-C5-C6 -177°; C3-C5-C6-C7 129°; C6-C7-C8-O9 -5°; C7-C8-C10-C11 179° | 0.96

### C=C[C@H]1CCCC[C@H]1NC(C)=O

1: C1-C2-C3-C4 125°; C7-C8-N9-C10 -80°; C8-N9-C10-C11 177°; C2 on C3 axial; N9 on C8 equatorial | 0.00
2: C1-C2-C3-C4 0°; C7-C8-N9-C10 -79°; C8-N9-C10-C11 -172°; C2 on C3 equatorial; N9 on C8 axial | 0.48
3: C1-C2-C3-C4 -137°; C7-C8-N9-C10 -83°; C8-N9-C10-C11 -173°; C2 on C3 equatorial; N9 on C8 axial | 1.46
4: C1-C2-C3-C4 117°; C7-C8-N9-C10 -84°; C8-N9-C10-C11 178°; C2 on C3 equatorial; N9 on C8 axial | 1.59
5: C1-C2-C3-C4 12°; C7-C8-N9-C10 -157°; C8-N9-C10-C11 -179°; C2 on C3 axial; N9 on C8 equatorial | 1.69

### C/N=C(/C[SiH3])c1ccc(C(F)(F)F)cc1

1: N2-C3-C4-Si5 -95°; N2-C3-C6-C7 63°; C8-C9-C10-F11 142° | 0.00
2: N2-C3-C4-Si5 104°; N2-C3-C6-C7 -64°; C8-C9-C10-F11 -95° | 0.00
3: N2-C3-C4-Si5 -107°; N2-C3-C6-C7 64°; C8-C9-C10-F11 147° | 0.01
4: N2-C3-C4-Si5 92°; N2-C3-C6-C7 -65°; C8-C9-C10-F11 -71° | 0.05
5: N2-C3-C4-Si5 -78°; N2-C3-C6-C7 115°; C8-C9-C10-F11 -41° | 0.71